Conformers, computed (isolated molecules, atoms numbered as in the SMILES, hydrogens last, from a machine-learned potential, ±0.004 eV)

CC(=O)NCOC(=O)[C@H](N)C(C)(C)C

conformer: shape | energy above the lowest (eV)
1: C1-C2-N4-C5 175°; C2-N4-C5-O6 -92°; N4-C5-O6-C7 -69°; C5-O6-C7-O8 4°; O6-C7-C9-N10 -139° | 0.000
2: C1-C2-N4-C5 174°; C2-N4-C5-O6 -92°; N4-C5-O6-C7 -69°; C5-O6-C7-O8 2°; O6-C7-C9-N10 -135° | 0.044
3: C1-C2-N4-C5 175°; C2-N4-C5-O6 -82°; N4-C5-O6-C7 166°; C5-O6-C7-O8 7°; O6-C7-C9-N10 -144° | 0.092
4: C1-C2-N4-C5 172°; C2-N4-C5-O6 -86°; N4-C5-O6-C7 -69°; C5-O6-C7-O8 -2°; O6-C7-C9-N10 -58° | 0.113
5: C1-C2-N4-C5 176°; C2-N4-C5-O6 -81°; N4-C5-O6-C7 171°; C5-O6-C7-O8 4°; O6-C7-C9-N10 44° | 0.162

c1coc(C[SiH2]C2CCC2)c1

1: O3-C4-C5-Si6 83°; C4-C5-Si6-C7 -50°; C5-Si6-C7-C8 175° | 0.000
2: O3-C4-C5-Si6 -96°; C4-C5-Si6-C7 54°; C5-Si6-C7-C8 42° | 0.005
3: O3-C4-C5-Si6 -91°; C4-C5-Si6-C7 47°; C5-Si6-C7-C8 -72° | 0.008
4: O3-C4-C5-Si6 -82°; C4-C5-Si6-C7 55°; C5-Si6-C7-C8 168° | 0.015
5: O3-C4-C5-Si6 -64°; C4-C5-Si6-C7 -53°; C5-Si6-C7-C8 -70° | 0.024

CS(=O)(=O)C[P@H]CC(=O)O

1: C1-S2-C5-P6 175°; S2-C5-P6-C7 52°; C5-P6-C7-C8 65°; P6-C7-C8-O9 -7°; C7-C8-O10-H19 178° | 0.000
2: C1-S2-C5-P6 -60°; S2-C5-P6-C7 -74°; C5-P6-C7-C8 -44°; P6-C7-C8-O9 -87°; C7-C8-O10-H19 -3°; hydrogen bond O10-H···O3 1.87 Å | 0.018
3: C1-S2-C5-P6 178°; S2-C5-P6-C7 -76°; C5-P6-C7-C8 -44°; P6-C7-C8-O9 -86°; C7-C8-O10-H19 -3°; hydrogen bond O10-H···O3 1.84 Å | 0.028
4: C1-S2-C5-P6 -116°; S2-C5-P6-C7 59°; C5-P6-C7-C8 70°; P6-C7-C8-O9 -77°; C7-C8-O10-H19 -178° | 0.054
5: C1-S2-C5-P6 -52°; S2-C5-P6-C7 -66°; C5-P6-C7-C8 93°; P6-C7-C8-O9 16°; C7-C8-O10-H19 179° | 0.074

CN(C)[C@](N)(C#N)Cc1ccc(Cl)cc1

1: C1-N2-C4-N5 -62°; N2-C4-N5-H22 -58°; N2-C4-C8-C9 -178°; C4-C8-C9-C10 -86° | 0.000
2: C1-N2-C4-N5 -175°; N2-C4-N5-H22 178°; N2-C4-C8-C9 -169°; C4-C8-C9-C10 -83° | 0.001
3: C1-N2-C4-N5 -65°; N2-C4-N5-H22 173°; N2-C4-C8-C9 175°; C4-C8-C9-C10 -85° | 0.029
4: C1-N2-C4-N5 178°; N2-C4-N5-H22 -174°; N2-C4-C8-C9 -70°; C4-C8-C9-C10 70° | 0.058

CN[C@H]1N[C@H](OC(=O)c2ncccn2)[C@]2(C#N)O[C@H](SC)C[C@H]12

1: C1-N2-C3-N4 71°; N4-C5-O6-C7 67°; C5-O6-C7-O8 -3°; O6-C7-C9-N10 139°; O18-C19-S20-C21 58° | 0.000
2: C1-N2-C3-N4 63°; N4-C5-O6-C7 163°; C5-O6-C7-O8 -5°; O6-C7-C9-N10 -153°; O18-C19-S20-C21 60° | 0.064
3: C1-N2-C3-N4 170°; N4-C5-O6-C7 173°; C5-O6-C7-O8 -2°; O6-C7-C9-N10 174°; O18-C19-S20-C21 -71° | 0.137
4: C1-N2-C3-N4 69°; N4-C5-O6-C7 173°; C5-O6-C7-O8 -4°; O6-C7-C9-N10 -22°; O18-C19-S20-C21 -62° | 0.178
5: C1-N2-C3-N4 69°; N4-C5-O6-C7 176°; C5-O6-C7-O8 -3°; O6-C7-C9-N10 -179°; O18-C19-S20-C21 67° | 0.206

CN[C@H]1N[C@H](OC(=O)c2ncccn2)[C@@]2(C#N)O[C@@H](SC)C[C@@H]12

1: C1-N2-C3-N4 179°; N4-C5-O6-C7 153°; C5-O6-C7-O8 -1°; O6-C7-C9-N10 -179°; O18-C19-S20-C21 -69° | 0.000
2: C1-N2-C3-N4 72°; N4-C5-O6-C7 153°; C5-O6-C7-O8 -2°; O6-C7-C9-N10 -174°; O18-C19-S20-C21 -69° | 0.004
3: C1-N2-C3-N4 72°; N4-C5-O6-C7 153°; C5-O6-C7-O8 0°; O6-C7-C9-N10 19°; O18-C19-S20-C21 -70° | 0.007
4: C1-N2-C3-N4 180°; N4-C5-O6-C7 152°; C5-O6-C7-O8 -2°; O6-C7-C9-N10 -179°; O18-C19-S20-C21 62° | 0.023
5: C1-N2-C3-N4 152°; N4-C5-O6-C7 -54°; C5-O6-C7-O8 -7°; O6-C7-C9-N10 -24°; O18-C19-S20-C21 -62° | 0.100